# Geometry (calculated, isolated molecules, Å, at the energy minimum)

41
C15H22N4
H -2.66 -1.47 -1.82
C 2.51 -0.82 -1.68
C -0.43 -0.71 0.74
H 1.48 2.19 0.66
N 0.29 1.03 3.64
H -0.11 3.41 0.07
N -1.15 1.65 0.60
H -0.65 3.36 1.77
H -0.65 -2.02 -0.90
N 2.63 -1.85 -2.52
H -2.25 1.10 -1.71
H 2.90 -2.32 1.31
C -0.90 3.07 0.74
C -2.48 1.28 1.08
C -0.94 -1.00 -0.67
C 2.59 -0.92 -0.29
C -2.45 -0.88 -0.92
C -0.07 0.76 1.03
H 2.48 -0.01 1.63
H -2.84 2.00 1.82
H -1.16 -1.07 1.47
H -3.80 2.12 -0.21
H 1.02 1.25 -0.74
N -3.47 1.20 0.03
C 2.46 0.30 0.59
H -3.01 -1.35 -0.11
C 0.15 0.89 2.50
C 2.84 -3.06 -1.99
H 2.35 0.14 -2.15
H -1.81 3.60 0.46
H -2.43 0.32 1.58
H 2.93 -3.88 -2.69
C 1.23 1.18 0.33
H 0.47 -1.29 0.93
H -3.88 0.44 -1.83
C 2.95 -3.27 -0.62
C -3.01 0.52 -1.18
H 3.34 0.92 0.44
C 2.82 -2.19 0.24
H -0.41 -0.37 -1.40
H 3.13 -4.27 -0.24
SMILES: CN1CNCCCC[C@@]1(C#N)CCc1cccnc1

23
C8H12N2O
N 0.22 0.81 -0.87
H 0.03 2.85 -0.37
H -1.60 0.50 -1.68
N -0.79 -3.59 -0.22
C 1.30 0.48 0.04
C 0.80 0.24 1.47
H 1.80 -0.42 -0.29
C -0.13 -2.41 -0.51
H 1.65 -0.06 2.08
O 1.09 -2.35 -0.40
C 0.12 2.21 -1.25
H 0.10 -0.59 1.47
H -1.78 -3.58 -0.05
H 1.01 2.51 -1.81
C -1.01 -1.36 -1.00
H -0.24 -4.30 0.22
H 1.99 1.32 0.03
C 0.16 1.42 2.06
C -0.79 -0.02 -1.19
C -0.37 2.40 2.53
H -0.83 3.25 2.95
H -0.75 2.36 -1.89
H -1.99 -1.68 -1.33
SMILES: C#CCCN(C)/C=C\C(N)=O

18
C6H7NO3S
O 1.03 2.58 -0.21
C -0.35 -0.63 1.17
C 1.20 -0.23 -0.63
H -0.99 -0.16 1.90
H 2.09 -1.90 -1.53
N 0.33 0.26 0.34
H 1.70 0.53 -1.21
C -0.18 -1.96 1.05
O -0.57 2.17 1.65
H -1.08 1.62 -1.76
O 0.88 -3.74 -0.08
H -1.74 3.00 -0.83
C -1.42 1.96 -0.79
S -0.08 1.89 0.35
C 1.40 -1.55 -0.78
C 0.71 -2.54 0.05
H -2.23 1.33 -0.42
H -0.70 -2.62 1.72
SMILES: CS(=O)(=O)n1ccc(=O)cc1

33
C12H19NO
C 0.34 0.04 2.40
C -1.45 0.96 0.47
H -2.74 1.37 -2.65
C -0.09 -0.17 -1.19
H 1.44 -1.64 3.05
H -1.37 -0.29 -5.47
H -1.67 1.24 1.49
H -3.16 1.97 -0.33
C 1.19 -0.30 4.70
H 0.78 -0.79 -1.37
H 1.97 -0.74 5.32
H 2.99 -0.19 1.74
H 2.85 1.07 2.97
C -2.29 1.37 -0.57
H -2.09 1.04 -4.59
H 0.24 -0.70 5.02
H 1.19 0.78 4.90
H 3.61 -0.47 3.38
H -2.58 -0.62 -4.22
H 0.33 1.13 2.52
C -2.06 1.03 -1.89
H 0.43 -1.24 -4.86
C 1.46 -0.56 3.23
O 0.55 -0.29 1.04
H 1.29 -0.85 -3.38
H -0.63 -0.34 2.74
C -1.74 0.02 -4.50
C 2.81 -0.01 2.80
C -0.93 0.25 -2.22
N -0.65 -0.06 -3.55
C 0.32 -1.11 -3.79
C -0.35 0.18 0.14
H 0.01 -2.07 -3.35
SMILES: CC(C)COc1cccc(N(C)C)c1

17
C5H10BN
H -0.09 2.39 -2.09
B 0.26 0.60 -0.86
H 1.99 -0.95 0.76
H -0.75 -2.31 0.96
H 0.67 1.17 1.11
H -0.81 0.29 1.03
H 0.25 -2.25 -0.49
C -1.58 2.37 -0.62
H 1.05 0.08 -1.59
C 0.95 -0.98 1.11
H 0.80 -3.14 0.92
C -0.69 1.67 -1.53
C 0.28 -2.25 0.60
C 0.22 0.27 0.65
H 1.00 -1.01 2.20
H -1.28 1.15 -2.29
N -2.27 2.91 0.14
SMILES: CCCBCC#N

34
C9H19ClN4O
H 3.95 -1.78 -0.02
H -0.94 -2.39 0.86
H 1.75 0.70 1.02
N 3.55 -0.65 1.75
C 3.44 -0.88 0.31
H -2.63 -1.38 -1.26
C -0.25 -2.11 0.06
H -2.36 0.75 -2.13
C 1.98 -0.95 -0.11
C -2.18 -0.62 -0.63
H -0.29 -2.90 -0.69
O -0.49 1.62 -0.40
C 1.17 -2.02 0.62
H -1.66 2.96 -2.27
H -2.04 2.65 1.35
H -0.46 0.37 1.22
N 1.37 0.36 0.15
C -2.10 3.06 -1.27
H 1.95 -1.17 -1.18
H 3.88 -0.02 -0.20
N -2.42 1.84 0.88
C -0.08 0.39 0.19
H -3.16 3.28 -1.36
H -3.43 1.93 0.84
H -1.59 3.88 -0.77
H -0.27 -0.72 -1.59
C -0.67 -0.78 -0.57
Cl 1.97 -3.63 0.55
H -2.59 -0.73 0.37
N -2.58 0.69 -1.14
H 4.45 -0.27 1.98
C -1.90 1.79 -0.48
H 1.16 -1.76 1.68
H 3.47 -1.53 2.25
SMILES: C[C@@]1(N)NC[C@@H]2C[C@@H](Cl)[C@H](CN)N[C@H]2O1